Conformers (calculated, gas phase, atoms numbered as in the SMILES, hydrogens last, ±0.1 kcal/mol):

CC(=O)O[N@]1C[C@@H]1C#N:

| conformer | shape | ΔE (kcal/mol) |
| --- | --- | --- |
| 1 | C1-C2-O4-N5 179°; C2-O4-N5-C6 151° | 0.00 |
| 2 | C1-C2-O4-N5 -5°; C2-O4-N5-C6 170° | 3.75 |

CC(=O)O[N@]1C[C@H]1C(C)=O:

| conformer | shape | ΔE (kcal/mol) |
| --- | --- | --- |
| 1 | C1-C2-O4-N5 172°; C2-O4-N5-C6 145°; C6-C7-C8-C9 175° | 0.00 |
| 2 | C1-C2-O4-N5 177°; C2-O4-N5-C6 151°; C6-C7-C8-C9 61° | 0.19 |
| 3 | C1-C2-O4-N5 176°; C2-O4-N5-C6 151°; C6-C7-C8-C9 61° | 0.22 |
| 4 | C1-C2-O4-N5 -176°; C2-O4-N5-C6 -84°; C6-C7-C8-C9 46° | 0.96 |

CC(=O)O[N@]1C[C@@H]1C(C)=O:

| conformer | shape | ΔE (kcal/mol) |
| --- | --- | --- |
| 1 | C1-C2-O4-N5 177°; C2-O4-N5-C6 139°; C6-C7-C8-C9 166° | 0.00 |
| 2 | C1-C2-O4-N5 177°; C2-O4-N5-C6 139°; C6-C7-C8-C9 165° | 0.09 |
| 3 | C1-C2-O4-N5 175°; C2-O4-N5-C6 140°; C6-C7-C8-C9 166° | 0.18 |
| 4 | C1-C2-O4-N5 -176°; C2-O4-N5-C6 -78°; C6-C7-C8-C9 -176° | 3.06 |